# Calculated conformers of O=C[C@]1(CNc2ccc3nsnc3c2)C[C@H](B(O)O)OCN1 (isolated molecules, atoms numbered as in the SMILES, hydrogens last, ±0.1 kcal/mol)

conformer	shape	ΔE (kcal/mol)
1	O1-C2-C3-C4 -138°; C2-C3-C4-N5 64°; C3-C4-N5-C6 175°; C4-N5-C6-C7 -167°; C15-C16-B17-O18 55°; C2 on C3 equatorial; C4 on C3 axial; B17 on C16 equatorial; hydrogen bond O19-H···O20 2.16 Å	0.00
2	O1-C2-C3-C4 78°; C2-C3-C4-N5 -67°; C3-C4-N5-C6 178°; C4-N5-C6-C7 -169°; C15-C16-B17-O18 -146°; C2 on C3 axial; C4 on C3 equatorial; B17 on C16 axial; hydrogen bond N5-H···O1 2.19 Å; hydrogen bond O18-H···O20 2.29 Å	6.46
3	O1-C2-C3-C4 -124°; C2-C3-C4-N5 58°; C3-C4-N5-C6 171°; C4-N5-C6-C7 26°; C15-C16-B17-O18 32°; C2 on C3 axial; C4 on C3 equatorial; B17 on C16 axial	7.00
4	O1-C2-C3-C4 -105°; C2-C3-C4-N5 176°; C3-C4-N5-C6 -176°; C4-N5-C6-C7 -30°; C15-C16-B17-O18 -113°; hydrogen bond O18-H···O20 2.16 Å; hydrogen bond N22-H···O1 2.22 Å	11.11
5	O1-C2-C3-C4 91°; C2-C3-C4-N5 60°; C3-C4-N5-C6 176°; C4-N5-C6-C7 -169°; C15-C16-B17-O18 -117°; hydrogen bond O18-H···O20 2.11 Å	11.19